# Heats of reaction, calculated (isolated molecules, 298.15 K, from a machine-learned potential, ±0.8 kcal/mol)

| reaction | type | heat of reaction (kcal/mol) | ΔG (kcal/mol) |
| --- | --- | --- | --- |
| CC(=O)Nc1ccc(C(=O)OO)o1 + ClCl → O=C(CCl)Nc1ccc(C(=O)OO)o1 + Cl | chlorination of a saturated carbon | -25.9 | -24.8 |
| CC(=O)Nc1ccc(C(=O)OO)o1 + O[N+](=O)[O-] → CC(=O)Nc1oc(C(=O)OO)cc1[N+](=O)[O-] + O | nitration of the aromatic ring with nitric acid | -25.4 | -23.2 |
| CC(=O)Nc1ccc(C(C)(C)C)o1 + ClCl → CC(=O)Nc1oc(C(C)(C)C)cc1Cl + Cl | chlorination of the aromatic ring | -26.4 | -25.6 |
| CC(=O)Nc1ccc(C(C)(C)C)o1 + O[N+](=O)[O-] → CC(=O)Nc1oc(C(C)(C)C)cc1[N+](=O)[O-] + O | nitration of the aromatic ring with nitric acid | -30.3 | -28.6 |
| CC(=O)Nc1ccc(C(F)(F)F)o1 + ClCl → CC(=O)Nc1oc(C(F)(F)F)cc1Cl + Cl | chlorination of the aromatic ring | -21.9 | -21.0 |
| CC(=O)Nc1ccc(C(F)(F)F)o1 + O → CC(=O)O + Nc1ccc(C(F)(F)F)o1 | hydrolysis of the C(=O)-N bond | 1.4 | -0.2 |
| CC(=O)Nc1ccc(CO)o1 → CC(=O)Nc1ccc(C=O)o1 + [H][H] | loss of hydrogen from the alcohol | 14.0 | 5.8 |
| CC(=O)Nc1ccc(CO)o1 + ClCl → CC(=O)Nc1ccc(C(O)Cl)o1 + Cl | chlorination of a saturated carbon | -31.4 | -30.6 |
| CC(=O)Nc1ccc(N(C)C)o1 + O[N+](=O)[O-] → CC(=O)Nc1oc(N(C)C)cc1[N+](=O)[O-] + O | nitration of the aromatic ring with nitric acid | -30.2 | -28.7 |
| CC(=O)Nc1ccc(N(C)C)o1 + O → CC(=O)O + CN(C)c1ccc(N)o1 | hydrolysis of the C(=O)-N bond | 2.9 | 1.4 |
| CC(=O)Nc1ccc(OC(C)=O)o1 + O → CC(=O)O + CC(=O)Oc1ccc(N)o1 | hydrolysis of the C(=O)-N bond | 2.4 | 0.3 |
| CC(=O)Nc1ccc(OC(C)=O)o1 + ClCl → CC(=O)Oc1ccc(NC(=O)CCl)o1 + Cl | chlorination of a saturated carbon | -26.3 | -25.3 |
| CC(=O)Nc1ccc(S(C)(=O)=O)o1 + ClCl → CS(=O)(=O)c1ccc(NC(=O)CCl)o1 + Cl | chlorination of a saturated carbon | -26.1 | -24.9 |
| CC(=O)Nc1ccc(S(C)(=O)=O)o1 + C → CC + CS(=O)(=O)c1ccc(NC=O)o1 | exchange of groups with methane | 9.4 | 9.2 |
| CC(=O)Nc1ccco1 + ClCl → CC(=O)Nc1occc1Cl + Cl | chlorination of the aromatic ring | -23.0 | -22.0 |
| CC(=O)Nc1ccco1 + O[N+](=O)[O-] → CC(=O)Nc1cc([N+](=O)[O-])co1 + O | nitration of the aromatic ring with nitric acid | -26.9 | -25.7 |
| CC(=O)Oc1ccc(-c2ccccc2)o1 + ClCl → CC(=O)Oc1ccc(-c2cccc(Cl)c2)o1 + Cl | chlorination of the aromatic ring | -29.4 | -28.8 |
| CC(=O)Oc1ccc(-c2ccccc2)o1 + O[N+](=O)[O-] → CC(=O)Oc1cc([N+](=O)[O-])c(-c2ccccc2)o1 + O | nitration of the aromatic ring with nitric acid | -24.6 | -23.1 |
| CC(=O)Oc1ccc(-c2ccncc2)o1 + C → CC + O=COc1ccc(-c2ccncc2)o1 | exchange of groups with methane | 10.6 | 10.4 |
| CC(=O)Oc1ccc(-c2ccncc2)o1 + ClCl → CC(=O)Oc1ccc(-c2ccncc2Cl)o1 + Cl | chlorination of the aromatic ring | -27.3 | -26.4 |
| CC(=O)Oc1ccc(C(=O)N=[N+]=[N-])o1 + C → CC + [N-]=[N+]=NC(=O)c1ccc(OC=O)o1 | exchange of groups with methane | 10.9 | 10.6 |
| CC(=O)Oc1ccc(C(=O)N=[N+]=[N-])o1 → CC(=O)Oc1ccc(N=C=O)o1 + N#N | rearrangement of the acyl azide to the isocyanate | -53.9 | -65.0 |
| CC(=O)Oc1ccc(C2CC2)o1 + ClCl → CC(=O)Oc1ccc(C2(Cl)CC2)o1 + Cl | chlorination of a saturated carbon | -27.6 | -26.8 |
| CC(=O)Oc1ccc(C2CC2)o1 + O[N+](=O)[O-] → CC(=O)Oc1oc(C2CC2)cc1[N+](=O)[O-] + O | nitration of the aromatic ring with nitric acid | -27.7 | -26.0 |